## Conformers of C[C@@]1(C(F)(F)F)N[C@@H](/C=N\O)C[C@@H]1Oc1cccnc1/C=N/O (calculated, gas phase, atoms numbered as in the SMILES, hydrogens last, ±0.4 kJ/mol)

| conformer | shape | energy above the lowest (kJ/mol) |
| --- | --- | --- |
| 1 | C1-C2-C3-F4 -173°; N7-C8-C9-N10 -171°; C9-N10-O11-H30 178°; C12-C13-O14-C15 153°; C13-O14-C15-C16 120° | 0.0 |
| 2 | C1-C2-C3-F4 57°; N7-C8-C9-N10 -168°; C9-N10-O11-H30 178°; C12-C13-O14-C15 78°; C13-O14-C15-C16 -1° | 6.9 |
| 3 | C1-C2-C3-F4 62°; N7-C8-C9-N10 64°; C9-N10-O11-H30 177°; C12-C13-O14-C15 153°; C13-O14-C15-C16 123° | 8.0 |
| 4 | C1-C2-C3-F4 -53°; N7-C8-C9-N10 62°; C9-N10-O11-H30 -180°; C12-C13-O14-C15 76°; C13-O14-C15-C16 2° | 10.7 |
| 5 | C1-C2-C3-F4 -69°; N7-C8-C9-N10 55°; C9-N10-O11-H30 -179°; C12-C13-O14-C15 99°; C13-O14-C15-C16 61°; hydrogen bond N7-H···O11 2.15 Å | 11.2 |